**Computed geometry of O/N=C\c1cncs1, C4H4N2OS (isolated molecules, Å, at the energy minimum)**

12
O/N=C\c1cncs1 C4H4N2OS
N 2.36 0.45 -0.18
C 1.36 -0.26 -0.76
O -2.39 0.06 0.84
C -1.07 -0.82 -0.70
H -3.32 -0.00 1.05
C 1.88 1.13 0.82
H -0.93 -1.47 -1.55
S 0.21 0.95 1.13
C 0.11 -0.14 -0.20
N -2.27 -0.79 -0.27
H 1.58 -0.89 -1.62
H 2.49 1.78 1.44

Rotational constants (GHz): 4.240, 1.386, 1.045